A distorted molecule, calculated positions (pm), relaxed positions (pm), forces (nN, ±0.014) and work on the way back, half of force times distance (zJ). Atoms in the order of the SMILES, hydrogens last

# FC(F)(F)CSCCCl

atom x y z x0 y0 z0 Fx Fy Fz work
F1 -173.9 269.8 -80.6 -176.3 265.6 -84.7 -0.708 0.169 -1.950 4
C2 -171.7 136.1 -75.6 -172.2 132.7 -68.3 0.155 0.543 2.872 10
F3 -195.6 116.9 59.3 -195.6 108.4 61.4 0.614 -1.391 -1.860 4
F4 -274.5 79.8 -141.4 -273.8 80.9 -137.4 1.359 1.313 0.407 2
C5 -34.2 88.0 -121.1 -38.7 79.0 -113.3 -1.847 -3.679 7.045 48
S6 -20.9 -95.9 -104.4 -22.0 -99.3 -95.7 0.061 0.899 1.796 6
C7 22.7 -111.1 73.0 29.5 -115.9 77.0 1.302 -2.850 3.037 17
C8 177.1 -121.0 101.0 179.2 -123.8 97.4 -0.332 -0.627 -5.642 11
Cl9 261.6 33.2 67.7 260.9 30.9 61.4 -0.194 0.369 0.243 -1
H10 45.4 128.3 -59.5 40.0 130.7 -59.1 -0.254 0.682 -0.260 1
H11 -20.2 99.2 -218.8 -28.5 101.7 -219.3 0.756 1.775 -6.428 1
H12 -14.9 -35.7 145.6 -14.4 -35.8 136.0 -0.337 -0.261 -1.780 8
H13 -20.8 -211.9 113.0 -14.3 -209.8 111.3 0.991 2.629 -1.583 7
H14 228.9 -191.3 29.4 224.0 -198.3 32.2 -1.451 0.911 1.013 2
H15 206.9 -151.8 195.6 202.3 -147.2 201.0 -0.114 -0.481 3.090 7

Sum of the work: 129 zJ. Energy above the relaxed shape: 130 zJ